Calculated reaction enthalpies from bond strengths (gas phase, 298.15 K, bond dissociation enthalpies in kJ/mol, ±2 kJ/mol)

CC1CC1C(=O)O + chloromethane, CCl -> CCC1CC1C(=O)O + hydrogen chloride, Cl: ΔH -32.5 kJ/mol
  broken: C-H in CC1CC1C(=O)O 413.4, C-Cl in chloromethane, CCl 349.7
  formed: C-C in CCC1CC1C(=O)O 364.5, H-Cl in hydrogen chloride, Cl 431.1

CCCC(C)(C)C(C)C + chlorine, ClCl -> CC(C)Cl + CCCC(C)(C)Cl: ΔH -130.2 kJ/mol
  broken: C-C in CCCC(C)(C)C(C)C 341.8, Cl-Cl in chlorine, ClCl 242.0
  formed: C-Cl in CC(C)Cl 356.8, C-Cl in CCCC(C)(C)Cl 357.2